Isomers (computed, gas phase, 298.15 K, ±0.3 kcal/mol)

**C6H11N**

isomer,ΔH relative to the lowest isomer listed (kcal/mol)
C1CC[C@@H]2N[C@@H]2C1,3.5
N[C@]12CCC[C@H]1C2,0.0

**C3H4ClN3O**

isomer,ΔH relative to the lowest isomer listed (kcal/mol)
NNc1nc(Cl)co1,2.3
[N-]=[N+]=NC(=O)CCCl,0.9
NCc1nc(Cl)no1,0.5
Cn1nnc(O)c1Cl,0.0

**C13H17NO2**

isomer,ΔH relative to the lowest isomer listed (kcal/mol)
C=C[C@H](CN)O/C=C/c1ccc(OC)cc1,1.2
C=C[C@H](CN)O/C=C\c1ccc(OC)cc1,0.0

**C12H11N3O3**

isomer,ΔH relative to the lowest isomer listed (kcal/mol)
CC(=O)NCC(=O)O/N=C\c1ccc(C#N)cc1,2.6
CC(=O)NCC(=O)O/N=C/c1ccc(C#N)cc1,0.0